**Electron affinities of radicals (computed, gas phase, 298.15 K, ±0.5 kcal/mol)**

radical	anion	electron affinity (kcal/mol)
[CH2]C(=O)Oc1ccc(C(=O)O)s1	[CH2-]C(=O)Oc1ccc(C(=O)O)s1	61.3
CC(=O)Oc1ccc(C([O])=O)s1	CC(=O)Oc1ccc(C(=O)[O-])s1	88.4
[CH2]C(=O)Oc1ccc(C(C)C)s1	[CH2-]C(=O)Oc1ccc(C(C)C)s1	51.9
[CH2]C(=O)Oc1ccc(CN)s1	[CH2-]C(=O)Oc1ccc(CN)s1	53.9
CC(=O)Oc1ccc(C[NH])s1	CC(=O)Oc1ccc(C[NH-])s1	30.5